Effects of one substituent, calculated (gas phase, 298.15 K, ±0.6 kcal/mol):

**Bond dissociation enthalpy**

substituent: molecule; product; bond dissociation enthalpy (kcal/mol)
- dimethylamino: COC(=O)C(N)C(=O)OCN(C)C; COC(=O)[CH]N + CN(C)CO[C]=O; 70.3
- methylthio: COC(=O)C(N)C(=O)OCSC; COC(=O)[CH]N + CSCO[C]=O; 71.3
- methyl: CCOC(=O)C(N)C(=O)OC; CCO[C]=O + COC(=O)[CH]N; 71.3
- ethynyl: C#CCOC(=O)C(N)C(=O)OC; C#CCO[C]=O + COC(=O)[CH]N; 71.8
- bromo: COC(=O)C(N)C(=O)OCBr; COC(=O)[CH]N + O=[C]OCBr; 72.4
- trifluoromethyl: COC(=O)C(N)C(=O)OCC(F)(F)F; COC(=O)[CH]N + O=[C]OCC(F)(F)F; 72.8
- acetyl: COC(=O)C(N)C(=O)OCC(C)=O; COC(=O)[CH]N + CC(=O)CO[C]=O; 73.1
- nitro: COC(=O)C(N)C(=O)OC[N+](=O)[O-]; COC(=O)[CH]N + O=[C]OC[N+](=O)[O-]; 74.4

substituent: molecule; product; bond dissociation enthalpy (kcal/mol)
- bromo: O=C1CC(Br)CCN1O; O=C1CC(Br)[CH]CN1O + [H]; 97.8
- methylsulfonyl: CS(=O)(=O)C1CCN(O)C(=O)C1; CS(=O)(=O)C1[CH]CN(O)C(=O)C1 + [H]; 99.5
- acetyl: CC(=O)C1CCN(O)C(=O)C1; CC(=O)C1[CH]CN(O)C(=O)C1 + [H]; 100.2
- formyl: O=CC1CCN(O)C(=O)C1; O=CC1[CH]CN(O)C(=O)C1 + [H]; 100.2
- methyl: CC1CCN(O)C(=O)C1; CC1[CH]CN(O)C(=O)C1 + [H]; 100.5
- methylthio: CSC1CCN(O)C(=O)C1; CSC1[CH]CN(O)C(=O)C1 + [H]; 100.7
- nitro: O=C1CC([N+](=O)[O-])CCN1O; O=C1CC([N+](=O)[O-])[CH]CN1O + [H]; 100.8
- fluoro: O=C1CC(F)CCN1O; O=C1CC(F)[CH]CN1O + [H]; 101.7

**Deprotonation enthalpy**

substituent: molecule; product; deprotonation enthalpy (kcal/mol)
- nitro: NC(C[N+](=O)[O-])c1ccccc1; [NH-]C(C[N+](=O)[O-])c1ccccc1; 373.1
- acetamido: CC(=O)NCC(N)c1ccccc1; CC(=O)NCC([NH-])c1ccccc1; 374.4
- formyl: NC(CC=O)c1ccccc1; [NH-]C(CC=O)c1ccccc1; 379.6
- 4-methoxyphenyl: COc1ccc(CC(N)c2ccccc2)cc1; COc1ccc(CC([NH-])c2ccccc2)cc1; 384.7
- 4-aminophenyl: Nc1ccc(CC(N)c2ccccc2)cc1; [NH-]C(Cc1ccc(N)cc1)c1ccccc1; 385.7
- H: CC(N)c1ccccc1; CC([NH-])c1ccccc1; 388.8